Isomers (computed, gas phase, 298.15 K)

C8H9NO4 (±1 kJ/mol)

isomer: relative enthalpy (kJ/mol)
C=C/C=C(/OC(C)=O)C(=O)C(N)=O: 9.6
C=C/C=C(\OC(C)=O)C(=O)C(N)=O: 0.0

C6H7NS2 (±1.7 kJ/mol)

C#CCCSSCC#N: 191.6
C=C[C@@H](C#N)S/C=C\S: 155.5
S[C@@H]1N[C@H]1c1cccs1: 125.6
S/C=N/Cc1cccs1: 77.2
SC/N=C/c1cccs1: 68.7
N=C(CS)c1cccs1: 45.5
N=C(S)Cc1cccs1: 37.3
NC(=S)Cc1cccs1: 0.0

C12H23BN2O3S (±3 kJ/mol)

CC(C)NN[C@@H]1[C@@H](B(O)O)SCO[C@@H]1/C=C/C1CC1: 184.7
CO[C@@H]1CC[C@@H](C(C)(C)C)[C@@H]1/N=N/[C@]1(B(O)O)CS1: 112.2
CC(=O)[C@@H]1CC[C@@H]2SCNC[C@@H](N(C)C)[C@@]21B(O)O: 0.0